Relaxed molecules: calculated positions (nm); atoms in the order of the SMILES, hydrogens last

atom x y z
C1 -0.2657 -0.0223 0.1474
C2 -0.1719 0.0690 0.1242
C3 -0.1295 0.1159 -0.0117
O4 0.0093 0.1213 -0.0257
C5 0.0757 0.0030 -0.0035
C6 0.2084 -0.0026 -0.0068
C7 0.2825 -0.1304 0.0149
N8 0.3735 -0.1168 0.1287
O9 -0.1879 0.0287 -0.1087
C10 -0.2132 0.0826 -0.2294
F11 -0.2991 0.1849 -0.2214
F12 -0.2673 -0.0112 -0.3051
F13 -0.1041 0.1284 -0.2900
H14 -0.2915 -0.0498 0.2486
H15 -0.3181 -0.0709 0.0666
H16 -0.1195 0.1177 0.2053
H17 -0.1631 0.2178 -0.0301
H18 0.0135 -0.0838 0.0139
H19 0.2658 0.0874 -0.0245
H20 0.2104 -0.2123 0.0251
H21 0.3436 -0.1524 -0.0728
H22 0.4279 -0.2011 0.1407
H23 0.3203 -0.1031 0.2137

Bonds of each atom but hydrogen, with their lengths:
C1: C2 0.1329, H14 0.1080, H15 0.1079
C2: C1 0.1329, C3 0.1499, H16 0.1081
C3: C2 0.1499, O4 0.1396, O9 0.1429, H17 0.1089
O4: C3 0.1396, C5 0.1375
C5: O4 0.1375, C6 0.1329, H18 0.1082
C6: C5 0.1329, C7 0.1493, H19 0.1082
C7: C6 0.1493, N8 0.1463, H20 0.1096, H21 0.1091
N8: C7 0.1463, H22 0.1010, H23 0.1012
O9: C3 0.1429, C10 0.1346
C10: O9 0.1346, F11 0.1338, F12 0.1321, F13 0.1329
F11: C10 0.1338
F12: C10 0.1321
F13: C10 0.1329

Double bonds: C1=C2, C5=C6

C3 [C@@H]: H17, O4, O9 clockwise seen from C2
C5=C6 E: O4 and C7 on opposite sides

SMILES: C=C[C@@H](O/C=C/CN)OC(F)(F)F

---

atom x y z
C1 -0.1636 -0.0394 0.1546
C2 -0.0637 0.0445 0.1247
C3 -0.0325 0.1624 0.2125
C4 0.0199 0.0243 0.0033
N5 0.1165 0.1033 -0.0266
C6 -0.0097 -0.0923 -0.0874
B7 0.0806 -0.1109 -0.2166
O8 0.0489 -0.2172 -0.2964
O9 0.1832 -0.0297 -0.2500
H10 -0.2239 -0.0239 0.2430
H11 -0.1874 -0.1245 0.0928
H12 -0.1003 0.1649 0.2974
H13 0.0695 0.1575 0.2509
H14 -0.0430 0.2563 0.1581
H15 0.1272 0.1778 0.0416
H16 -0.1142 -0.0866 -0.1193
H17 -0.0047 -0.1847 -0.0290
H18 0.1077 -0.2219 -0.3721
H19 0.1897 0.0400 -0.1817

Bonds of each atom but hydrogen, with their lengths:
C1: C2 0.1338, H10 0.1081, H11 0.1078
C2: C1 0.1338, C3 0.1503, C4 0.1488
C3: C2 0.1503, H12 0.1087, H13 0.1091, H14 0.1090
C4: C2 0.1488, N5 0.1283, C6 0.1507
N5: C4 0.1283, H15 0.1016
C6: C4 0.1507, B7 0.1587, H16 0.1094, H17 0.1094
B7: C6 0.1587, O8 0.1366, O9 0.1350
O8: B7 0.1366, H18 0.0960
O9: B7 0.1350, H19 0.0978

Double bonds: C1=C2, C4=N5

SMILES: C=C(C)C(=N)CB(O)O

---

atom x y z
C1 0.0971 -0.2481 0.1275
C2 0.0269 -0.1223 0.0849
O3 0.0206 -0.0256 0.1585
C4 -0.0340 -0.1224 -0.0533
C5 -0.1006 0.0094 -0.0887
C6 0.0000 0.1221 -0.0912
N7 0.1093 0.1044 -0.1544
C8 -0.0359 0.2501 -0.0190
O9 -0.1034 0.2290 0.1027
H10 0.1346 -0.2375 0.2287
H11 0.0287 -0.3328 0.1217
H12 0.1795 -0.2687 0.0591
H13 0.0460 -0.1441 -0.1244
H14 -0.1045 -0.2057 -0.0589
H15 -0.1452 0.0015 -0.1879
H16 -0.1799 0.0326 -0.0180
H17 0.1684 0.1872 -0.1468
H18 -0.1029 0.3088 -0.0822
H19 0.0559 0.3082 -0.0047
H20 -0.0606 0.1543 0.1465

Bonds of each atom but hydrogen, with their lengths:
C1: C2 0.1502, H10 0.1084, H11 0.1090, H12 0.1091
C2: C1 0.1502, O3 0.1217, C4 0.1510
O3: C2 0.1217
C4: C2 0.1510, C5 0.1519, H13 0.1092, H14 0.1093
C5: C4 0.1519, C6 0.1511, H15 0.1091, H16 0.1087
C6: C5 0.1511, N7 0.1275, C8 0.1513
N7: C6 0.1275, H17 0.1020
C8: C6 0.1513, O9 0.1408, H18 0.1092, H19 0.1096
O9: C8 0.1408, H20 0.0966

Double bonds: C2=O3, C6=N7

SMILES: CC(=O)CCC(=N)CO

---

atom x y z
F1 0.0583 0.3696 0.2811
C2 0.0428 0.3478 0.1448
C3 0.0826 0.2049 0.1107
C4 -0.0077 0.1068 0.1790
C5 -0.0830 0.0180 0.1142
C6 -0.0846 0.0020 -0.0353
C7 -0.0491 -0.1403 -0.0739
C8 0.0745 -0.1946 -0.0400
C9 0.1034 -0.3251 -0.0768
N10 0.0189 -0.4042 -0.1439
C11 -0.0993 -0.3514 -0.1761
C12 -0.1374 -0.2216 -0.1438
C13 0.0078 0.0992 -0.1031
C14 0.0831 0.1880 -0.0382
H15 0.1062 0.4195 0.0925
H16 -0.0617 0.3658 0.1197
H17 0.1847 0.1922 0.1485
H18 -0.0120 0.1120 0.2871
H19 -0.1469 -0.0491 0.1703
H20 -0.1864 0.0200 -0.0713
H21 0.1471 -0.1357 0.0146
H22 0.1989 -0.3691 -0.0511
H23 -0.1670 -0.4161 -0.2304
H24 -0.2351 -0.1850 -0.1730
H25 0.0137 0.0927 -0.2110
H26 0.1484 0.2534 -0.0948

Bonds of each atom but hydrogen, with their lengths:
F1: C2 0.1389
C2: F1 0.1389, C3 0.1522, H15 0.1091, H16 0.1090
C3: C2 0.1522, C4 0.1498, C14 0.1499, H17 0.1096
C4: C3 0.1498, C5 0.1332, H18 0.1083
C5: C4 0.1332, C6 0.1504, H19 0.1083
C6: C5 0.1504, C7 0.1517, C13 0.1503, H20 0.1095
C7: C6 0.1517, C8 0.1392, C12 0.1389
C8: C7 0.1392, C9 0.1386, H21 0.1083
C9: C8 0.1386, N10 0.1338, H22 0.1082
N10: C9 0.1338, C11 0.1334
C11: N10 0.1334, C12 0.1391, H23 0.1082
C12: C7 0.1389, C11 0.1391, H24 0.1083
C13: C6 0.1503, C14 0.1333, H25 0.1083
C14: C3 0.1499, C13 0.1333, H26 0.1084

Double bonds: C4=C5, C13=C14
Aromatic bonds: C7:C8, C7:C12, C8:C9, C9:N10, N10:C11, C11:C12

C6 [C@H]: H20, C7, C13 anticlockwise seen from C5

SMILES: FC[C@H]1C=C[C@H](c2ccncc2)C=C1

---

atom x y z
C1 0.1330 0.0188 -0.0137
C2 -0.0141 0.0354 0.0161
O3 -0.0791 -0.0753 -0.0446
O4 -0.2212 -0.0549 -0.0225
H5 0.1708 -0.0739 0.0288
H6 0.1504 0.0176 -0.1210
H7 0.1885 0.1018 0.0296
H8 -0.0535 0.1277 -0.0266
H9 -0.0338 0.0353 0.1235
H10 -0.2412 -0.1329 0.0304

Bonds of each atom but hydrogen, with their lengths:
C1: C2 0.1510, H5 0.1088, H6 0.1087, H7 0.1088
C2: C1 0.1510, O3 0.1420, H8 0.1091, H9 0.1092
O3: C2 0.1420, O4 0.1452
O4: O3 0.1452, H10 0.0963

SMILES: CCOO

---

atom x y z
C1 -0.2023 -0.4540 0.2801
C2 -0.1344 -0.3271 0.2376
C3 -0.2000 -0.2336 0.1575
C4 -0.1372 -0.1169 0.1164
C5 -0.0048 -0.0901 0.1528
C6 0.0671 0.0300 0.1099
C7 0.0316 0.1066 0.0066
O8 0.0985 0.2228 -0.0202
C9 0.1038 0.2627 -0.1514
C10 0.1001 0.1730 -0.2575
C11 0.1087 0.2217 -0.3877
C12 0.1217 0.3579 -0.4117
C13 0.1264 0.4463 -0.3042
C14 0.1175 0.3994 -0.1740
C15 0.0604 -0.1831 0.2343
C16 -0.0033 -0.2993 0.2758
H17 -0.3105 -0.4418 0.2828
H18 -0.1690 -0.4851 0.3790
H19 -0.1798 -0.5352 0.2108
H20 -0.3028 -0.2516 0.1283
H21 -0.1926 -0.0451 0.0574
H22 0.1562 0.0575 0.1651
H23 -0.0525 0.0856 -0.0584
H24 0.0932 0.0668 -0.2389
H25 0.1063 0.1521 -0.4703
H26 0.1285 0.3948 -0.5130
H27 0.1367 0.5525 -0.3218
H28 0.1205 0.4663 -0.0893
H29 0.1623 -0.1639 0.2651
H30 0.0495 -0.3693 0.3393

Bonds of each atom but hydrogen, with their lengths:
C1: C2 0.1501, H17 0.1089, H18 0.1089, H19 0.1091
C2: C1 0.1501, C3 0.1395, C16 0.1394
C3: C2 0.1395, C4 0.1388, H20 0.1084
C4: C3 0.1388, C5 0.1399, H21 0.1082
C5: C4 0.1399, C6 0.1464, C15 0.1398
C6: C5 0.1464, C7 0.1334, H22 0.1084
C7: C6 0.1334, O8 0.1367, H23 0.1083
O8: C7 0.1367, C9 0.1372
C9: O8 0.1372, C10 0.1390, C14 0.1392
C10: C9 0.1390, C11 0.1393, H24 0.1080
C11: C10 0.1393, C12 0.1389, H25 0.1080
C12: C11 0.1389, C13 0.1393, H26 0.1080
C13: C12 0.1393, C14 0.1387, H27 0.1081
C14: C9 0.1392, C13 0.1387, H28 0.1080
C15: C5 0.1398, C16 0.1389, H29 0.1082
C16: C2 0.1394, C15 0.1389, H30 0.1083

Double bond: C6=C7
Aromatic bonds: C2:C3, C2:C16, C3:C4, C4:C5, C5:C15, C9:C10, C9:C14, C10:C11, C11:C12, C12:C13, C13:C14, C15:C16

C6=C7 E: C5 and O8 on opposite sides

SMILES: Cc1ccc(/C=C/Oc2ccccc2)cc1

---

atom x y z
C1 0.0500 0.1488 0.2028
C2 -0.0533 0.1534 0.1185
C3 -0.1941 0.1287 0.1635
C4 -0.0332 0.1825 -0.0275
C5 -0.0669 0.0617 -0.1163
N6 -0.0372 0.1058 -0.2565
O7 -0.1364 0.1256 -0.3221
C8 0.0169 -0.0590 -0.0857
C9 -0.0430 -0.1751 -0.0377
C10 0.0341 -0.2864 -0.0056
C11 0.1719 -0.2828 -0.0229
C12 0.2323 -0.1675 -0.0724
C13 0.1553 -0.0561 -0.1034
H14 0.0359 0.1275 0.3079
H15 0.1512 0.1660 0.1686
H16 -0.2352 0.0390 0.1168
H17 -0.2588 0.2119 0.1355
H18 -0.1991 0.1157 0.2714
H19 -0.0973 0.2655 -0.0583
H20 0.0703 0.2115 -0.0459
H21 -0.1733 0.0380 -0.1112
H22 -0.1504 -0.1784 -0.0247
H23 -0.0134 -0.3757 0.0325
H24 0.2320 -0.3691 0.0018
H25 0.3393 -0.1644 -0.0869
H26 0.2025 0.0330 -0.1424

Bonds of each atom but hydrogen, with their lengths:
C1: C2 0.1334, H14 0.1082, H15 0.1082
C2: C1 0.1334, C3 0.1499, C4 0.1502
C3: C2 0.1499, H16 0.1092, H17 0.1091, H18 0.1088
C4: C2 0.1502, C5 0.1537, H19 0.1093, H20 0.1090
C5: C4 0.1537, N6 0.1499, C8 0.1501, H21 0.1091
N6: C5 0.1499, O7 0.1206
O7: N6 0.1206
C8: C5 0.1501, C9 0.1392, C13 0.1396
C9: C8 0.1392, C10 0.1391, H22 0.1082
C10: C9 0.1391, C11 0.1389, H23 0.1081
C11: C10 0.1389, C12 0.1393, H24 0.1080
C12: C11 0.1393, C13 0.1389, H25 0.1080
C13: C8 0.1396, C12 0.1389, H26 0.1081

Double bonds: C1=C2, N6=O7
Aromatic bonds: C8:C9, C8:C13, C9:C10, C10:C11, C11:C12, C12:C13

C5 [C@@H]: H21, N6, C8 clockwise seen from C4

SMILES: C=C(C)C[C@@H](N=O)c1ccccc1

---

atom x y z
C1 0.0491 0.1972 -0.4392
C2 0.0213 0.2761 -0.3525
C3 -0.0123 0.3706 -0.2464
C4 -0.0374 0.3073 -0.1123
C5 -0.0318 0.1761 -0.0862
C6 -0.0571 0.1199 0.0448
C7 -0.0508 -0.0121 0.0714
C8 -0.0747 -0.0666 0.2036
C9 -0.0692 -0.1966 0.2380
C10 -0.0332 -0.3105 0.1476
C11 0.1149 -0.3458 0.1601
O12 0.1985 -0.2402 0.1169
H13 0.0741 0.1285 -0.5162
H14 -0.1005 0.4277 -0.2763
H15 0.0686 0.4436 -0.2372
H16 -0.0618 0.3765 -0.0323
H17 -0.0071 0.1071 -0.1662
H18 -0.0816 0.1890 0.1249
H19 -0.0247 -0.0800 -0.0087
H20 -0.0996 0.0055 0.2808
H21 -0.0877 -0.2218 0.3418
H22 -0.0546 -0.2869 0.0435
H23 -0.0920 -0.3984 0.1744
H24 0.1378 -0.3738 0.2634
H25 0.1384 -0.4308 0.0963
H26 0.1734 -0.1615 0.1661

Bonds of each atom but hydrogen, with their lengths:
C1: C2 0.1205, H13 0.1062
C2: C1 0.1205, C3 0.1460
C3: C2 0.1460, C4 0.1504, H14 0.1092, H15 0.1094
C4: C3 0.1504, C5 0.1339, H16 0.1086
C5: C4 0.1339, C6 0.1448, H17 0.1085
C6: C5 0.1448, C7 0.1348, H18 0.1086
C7: C6 0.1348, C8 0.1450, H19 0.1082
C8: C7 0.1450, C9 0.1346, H20 0.1085
C9: C8 0.1346, C10 0.1498, H21 0.1084
C10: C9 0.1498, C11 0.1528, H22 0.1089, H23 0.1091
C11: C10 0.1528, O12 0.1414, H24 0.1094, H25 0.1088
O12: C11 0.1414, H26 0.0961

Double bonds: C4=C5, C6=C7, C8=C9
Triple bond: C1#C2

C4=C5 E: C3 and C6 on opposite sides
C6=C7 E: C5 and C8 on opposite sides
C8=C9 Z: C7 and C10 on the same side

SMILES: C#CC/C=C/C=C/C=C\CCO